# Bond lengths and angles (calculated, isolated molecules, atoms numbered as in the SMILES, hydrogens last)

## C[C@@H](CN(C)C)c1nnco1

bond     length (Å)
C1-C2    1.527
C2-C3    1.529
C3-N4    1.450
N4-C5    1.453
N4-C6    1.451
C2-C7    1.484
C7:N8    1.288
N8:N9    1.405
N9:C10   1.283
C10:O11  1.353
O11:C7   1.359

angle       value (degrees)
C1-C2-C3    110.5
C1-C2-C7    111.6
C3-C2-C7    110.1
C2-C3-N4    113.0
C3-N4-C5    112.0
C3-N4-C6    110.1
C5-N4-C6    110.3
C2-C7-N8    128.2
C2-C7-O11   119.0
N8-C7-O11   112.8
C7-N8-N9    106.2
N8-N9-C10   105.4
N9-C10-O11  113.8
C10-O11-C7  101.8

## C[C@@H](CN(C)C)c1nnon1

bond     length (Å)
C1-C2    1.527
C2-C3    1.529
C3-N4    1.450
N4-C5    1.452
N4-C6    1.452
C2-C7    1.487
C7:N8    1.385
N8:N9    1.253
N9:O10   1.389
O10:N11  1.360
N11:C7   1.296

angle       value (degrees)
C1-C2-C3    110.5
C1-C2-C7    111.0
C3-C2-C7    109.3
C2-C3-N4    112.9
C3-N4-C5    110.3
C3-N4-C6    112.0
C5-N4-C6    110.3
C2-C7-N8    123.1
C2-C7-N11   125.7
N8-C7-N11   111.2
C7-N8-N9    107.5
N8-N9-O10   108.2
N9-O10-N11  108.5
O10-N11-C7  104.7

## C[C@@H](CN(C)C)n1cccc1NS(=O)(=O)c1ccnnc1

bond     length (Å)
C1-C2    1.519
C2-C3    1.532
C3-N4    1.463
N4-C5    1.457
N4-C6    1.460
C2-N7    1.463
N7:C8    1.371
C8:C9    1.375
C9:C10   1.417
C10:C11  1.374
C11-N12  1.406
N12-S13  1.634
S13=O14  1.428
S13=O15  1.430
S13-C16  1.764
C16:C17  1.374
C17:C18  1.395
C18:N19  1.329
N19:N20  1.336
N20:C21  1.328
C11:N7   1.376
C21:C16  1.395

angle        value (degrees)
C1-C2-C3     110.5
C1-C2-N7     110.9
C3-C2-N7     111.0
C2-C3-N4     113.6
C3-N4-C5     110.6
C3-N4-C6     110.5
C5-N4-C6     109.8
C2-N7-C8     126.9
C2-N7-C11    125.1
C8-N7-C11    108.0
N7-C8-C9     108.8
C8-C9-C10    107.4
C9-C10-C11   106.7
C10-C11-N12  129.4

## C[C@@H](CN(C)c1cnc2c(Br)cc(Cl)cc2n1)C1CCCCC1

bond      length (Å)
C1-C2     1.526
C2-C3     1.535
C3-N4     1.456
N4-C5     1.452
N4-C6     1.366
C6:C7     1.443
C7:N8     1.299
N8:C9     1.365
C9:C10    1.413
C10-Br11  1.880
C10:C12   1.373
C12:C13   1.407
C13-Cl14  1.729
C13:C15   1.371
C15:C16   1.411
C16:N17   1.362
C2-C18    1.535
C18-C19   1.529
C19-C20   1.526
C20-C21   1.525
C21-C22   1.525
C22-C23   1.526
N17:C6    1.317
C23-C18   1.529
C16:C9    1.412

angle      value (degrees)
C1-C2-C3   108.4
C1-C2-C18  114.0
C3-C2-C18  112.3
C2-C3-N4   114.2
C3-N4-C5   115.4
C3-N4-C6   122.3
C5-N4-C6   116.9
N4-C6-C7   121.2
N4-C6-N17  118.2
C7-C6-N17  120.5
C6-C7-N8   122.8
C7-N8-C9   117.2
N8-C9-C10  120.7
N8-C9-C16  120.5

## C[C@@](CN)(CCS(C)(=O)=O)[C@@]12CSCC[C@H]1C[C@@H]2S(C)(=O)=O

bond     length (Å)
C1-C2    1.541
C2-C3    1.542
C3-N4    1.468
C2-C5    1.547
C5-C6    1.524
C6-S7    1.775
S7-C8    1.766
S7=O9    1.439
S7=O10   1.434
C2-C11   1.582
C11-C12  1.536
C12-S13  1.836
S13-C14  1.822
C14-C15  1.532
C15-C16  1.513
C16-C17  1.538
C17-C18  1.554
C18-S19  1.772
S19-C20  1.768
S19=O21  1.438
S19=O22  1.436
C16-C11  1.556
C18-C11  1.587

angle      value (degrees)
C1-C2-C3   107.0
C1-C2-C5   105.6
C1-C2-C11  106.6
C3-C2-C5   108.7
C3-C2-C11  113.2
C5-C2-C11  115.1
C2-C3-N4   111.4
C2-C5-C6   116.2
C5-C6-S7   108.6
C6-S7-C8   103.6
C6-S7-O9   107.6
C6-S7-O10  109.1
C8-S7-O9   107.8
C8-S7-O10  108.1

## C[C@@](CN)(C[N+](=O)[O-])c1nnoc1C(N)=O

bond     length (Å)
C1-C2    1.533
C2-C3    1.543
C3-N4    1.459
C2-C5    1.535
C5-N6    1.490
N6=O7    1.225
N6-O8    1.222
C2-C9    1.505
C9:N10   1.382
N10:N11  1.254
N11:O12  1.417
O12:C13  1.339
C13-C14  1.485
C14-N15  1.348
C14=O16  1.218
C13:C9   1.363

angle       value (degrees)
C1-C2-C3    110.0
C1-C2-C5    106.6
C1-C2-C9    109.7
C3-C2-C5    110.0
C3-C2-C9    109.0
C5-C2-C9    111.6
C2-C3-N4    110.7
C2-C5-N6    110.9
C5-N6-O7    117.8
C5-N6-O8    117.5
O7-N6-O8    124.8
C2-C9-N10   121.0
C2-C9-C13   133.6
N10-C9-C13  105.3